Conformers (calculated, gas phase, atoms numbered as in the SMILES, hydrogens last, from a machine-learned potential, ±0.4 kJ/mol)

**O=C(O)c1ccon1**

| conformer | shape | ΔE (kJ/mol) |
| --- | --- | --- |
| 1 | O1-C2-O3-H9 180°; O1-C2-C4-C5 0°; hydrogen bond O3-H···N8 2.13 Å | 0.0 |
| 2 | O1-C2-O3-H9 0°; O1-C2-C4-C5 0° | 1.5 |
| 3 | O1-C2-O3-H9 0°; O1-C2-C4-C5 179° | 6.7 |

**CS(=O)(=O)CC(=O)C[C@H]1CO1**

| conformer | shape | ΔE (kJ/mol) |
| --- | --- | --- |
| 1 | C1-S2-C5-C6 70°; S2-C5-C6-O7 -90°; C5-C6-C8-C9 76°; C6-C8-C9-C10 -141° | 0.0 |
| 2 | C1-S2-C5-C6 -68°; S2-C5-C6-O7 90°; C5-C6-C8-C9 -87°; C6-C8-C9-C10 -40° | 1.7 |
| 3 | C1-S2-C5-C6 70°; S2-C5-C6-O7 -85°; C5-C6-C8-C9 -163°; C6-C8-C9-C10 94° | 2.2 |
| 4 | C1-S2-C5-C6 -47°; S2-C5-C6-O7 110°; C5-C6-C8-C9 145°; C6-C8-C9-C10 -137° | 2.8 |
| 5 | C1-S2-C5-C6 -70°; S2-C5-C6-O7 83°; C5-C6-C8-C9 176°; C6-C8-C9-C10 90° | 3.9 |

**O=[N+]([O-])c1ccc(C2CCC2)[nH]1**

| conformer | shape | ΔE (kJ/mol) |
| --- | --- | --- |
| 1 | O1-N2-C4-C5 0°; C6-C7-C8-C9 -126° | 0.0 |
| 2 | O1-N2-C4-C5 0°; C6-C7-C8-C9 -104° | 1.1 |
| 3 | O1-N2-C4-C5 0°; C6-C7-C8-C9 -52° | 1.7 |
| 4 | O1-N2-C4-C5 0°; C6-C7-C8-C9 -1° | 4.5 |
| 5 | O1-N2-C4-C5 -180°; C6-C7-C8-C9 -120° | 6.0 |